**Car of single atoms of H and N, H14N12, calculated**

Start (Å):
N (-3.66, -0.09, -0.05); H (-2.67, -0.06, 0.02); N (-1.65, -0.08, -0.01); H (-0.51, 0.12, 0.02); H (0.66, 0.08, 0.05); H (1.75, -0.00, 0.02); H (2.71, 0.03, 0.03); H (3.69, 0.16, -0.00); H (3.67, 1.27, 0.01); H (2.76, 1.51, 0.12); N (1.84, 1.63, -0.04); N (1.32, 2.65, -0.07); N (0.48, 2.96, 0.02); N (-0.69, 2.93, 0.02); N (-1.65, 2.70, 0.00); H (-2.13, 1.72, 0.06); H (-2.94, 1.38, -0.03); N (-3.74, 1.07, -0.01); H (-1.20, -1.09, 0.01); H (-3.23, -1.10, 0.01); N (-2.77, -2.08, -0.10); N (-1.70, -2.02, 0.05); H (3.32, -1.13, 0.04); N (1.23, -1.25, -0.00); N (1.73, -1.93, 0.09); H (2.80, -2.04, -0.05)

Relaxed: 2 H2N2, H3N, HN3, 3 H2 (hydrogen) and 2 N2
Energy released: 58.1 eV, ±2%

Relaxed positions (Å):
N (-4.15, -0.48, 0.36); H (-1.50, -0.95, 1.42); N (-0.85, -0.30, 1.01); H (-0.18, -0.04, 1.72); H (0.65, 4.23, -0.26); H (2.76, -0.68, -0.14); H (2.43, -0.01, -0.15); H (4.18, 2.73, -0.85); H (3.63, 2.27, -0.66); H (2.33, 3.89, -0.60); N (1.40, 3.52, -0.33); N (1.20, 2.34, -0.11); N (-1.45, 4.14, 0.22); N (-1.79, 3.06, 0.16); N (-2.29, 1.95, 0.04); H (-1.64, 1.20, 0.36); H (-4.29, 1.28, 1.01); N (-4.61, 0.32, 1.21); H (-0.33, -0.81, 0.30); H (-3.57, 0.03, -0.34); N (-2.35, -2.99, -0.59); N (-2.58, -3.93, -0.07); H (4.67, -3.54, -1.13); N (1.01, -3.07, -0.49); N (1.64, -3.86, -0.91); H (5.09, -2.93, -1.02)

---

**Ladder of single atoms of Si, Si17**

Start (Å):
Si -0.03 -0.02 -0.00
Si -0.14 1.96 0.04
Si -0.00 4.29 -0.02
Si -0.12 6.30 0.01
Si -0.05 8.38 -0.01
Si -0.04 10.67 0.04
Si -0.03 12.59 -0.12
Si 4.37 -0.03 -0.08
Si 4.46 2.11 0.06
Si 4.43 4.16 0.04
Si 4.45 6.28 0.07
Si 4.44 8.50 -0.02
Si 4.44 10.56 0.04
Si 4.40 12.64 0.05
Si 2.13 2.39 0.06
Si 2.24 6.64 0.04
Si 2.28 10.68 -0.01

Relaxed: Si17
Energy released: 410 kcal/mol, ±2%

Relaxed positions (Å):
Si (2.86, 4.10, 2.08); Si (0.61, 4.52, 1.41); Si (0.34, 6.47, -0.04); Si (0.39, 6.08, -2.47); Si (0.80, 8.24, -1.70); Si (-0.26, 8.69, 0.36); Si (1.26, 9.83, 1.95); Si (2.85, 1.74, 1.99); Si (4.10, 2.81, 0.21); Si (2.77, 4.64, -0.24); Si (4.71, 7.43, -2.12); Si (3.02, 8.98, -1.60); Si (4.28, 7.83, 0.30); Si (3.27, 9.96, 0.52); Si (1.54, 2.65, 0.27); Si (2.65, 6.33, -1.90); Si (2.04, 7.82, 1.16)

---

**Tree of single atoms of C and O, C4O8**

Start (Å):
O (0.03, -0.04, 0.02); O (0.06, 1.45, 0.08); C (-0.02, 2.96, -0.02); C (-0.07, 4.43, 0.00); O (-0.00, 5.75, -0.00); C (-0.03, 7.15, -0.01); O (-3.10, 3.03, -0.05); C (-1.49, 2.49, -0.02); O (1.59, 2.49, -0.03); O (3.11, 3.04, -0.06); O (-2.07, 5.71, -0.01); O (2.13, 5.68, 0.03)

Relaxed: C4O5, O2 (oxygen) and O
Energy released: 22.8 eV, ±2%

Heated to 2200 K, 1.5 ps at each temperature: C3O2, 2 O2, CO (carbon monoxide) and O

---

**Tree of single atoms of H and N, H6N6**

Start (Å):
N (0.11, -0.00, 0.03); H (0.04, 1.11, 0.03); N (0.01, 2.17, 0.01); H (-0.05, 3.02, 0.08); N (0.18, 4.15, 0.03); H (-0.12, 5.35, -0.01); N (-2.28, 2.14, 0.02); H (-1.09, 1.91, -0.07); N (1.29, 1.97, -0.09); H (2.26, 2.26, -0.01); N (-1.48, 4.10, 0.01); H (1.56, 4.09, -0.04)

Relaxed: 2 H2N2 and 2 HN
Energy released: 378 kcal/mol, ±2%

Relaxed positions (Å):
N 0.15 -1.75 0.17
H 0.69 -0.86 0.14
N 0.27 1.68 0.12
H 0.25 2.72 0.11
N -0.02 5.41 -0.13
H -1.00 5.08 -0.18
N -2.22 3.29 -0.14
H -2.26 2.26 -0.08
N 1.45 1.29 0.09
H 2.10 2.09 0.07
N 0.92 4.64 0.00
H 0.11 6.42 -0.19